Distorted molecules, calculated positions (Å), relaxed positions (Å), forces (meV/Å, ±9) and work on the way back, half of force times distance (meV). Atoms in the order of the SMILES, hydrogens last

CC(=O)O/C=C(\C)CF

{"atoms": ["C", "C", "O", "O", "C", "C", "C", "C", "F", "H", "H", "H", "H", "H", "H", "H", "H", "H"],
 "positions": [[-1.756, 2.658, 0.237], [-0.421, 2.269, 0.042], [0.599, 2.73, -0.116], [-0.621, 0.874, 0.063], [0.67, 0.076, -0.175], [0.617, -1.215, -0.029], [-0.492, -2.127, -0.11], [1.909, -1.857, -0.261], [2.25, -2.41, 0.817], [-2.282, 2.328, 1.096], [-2.597, 2.424, -0.577], [-1.711, 3.892, 0.214], [1.485, 0.806, -0.208], [-0.343, -2.581, 1.044], [-0.647, -2.865, -0.709], [-1.42, -1.429, 0.172], [2.026, -2.657, -1.109], [2.843, -1.116, -0.437]],
 "relaxed_positions": [[-1.863, 2.757, 0.201], [-0.487, 2.191, 0.034], [0.525, 2.816, -0.112], [-0.537, 0.829, 0.066], [0.658, 0.156, -0.08], [0.683, -1.176, -0.088], [-0.521, -2.046, 0.079], [1.998, -1.846, -0.28], [2.303, -2.629, 0.833], [-2.315, 2.363, 1.108], [-2.483, 2.451, -0.639], [-1.803, 3.838, 0.246], [1.527, 0.786, -0.186], [-0.415, -2.665, 0.971], [-0.621, -2.721, -0.772], [-1.429, -1.458, 0.167], [1.975, -2.523, -1.136], [2.803, -1.124, -0.41]],
 "forces": [[-4883.0, 6883.0, -2027.0], [-4003.0, -7015.0, 232.0], [5387.0, 3881.0, -790.0], [3423.0, -2186.0, -865.0], [-3147.0, 4306.0, 1526.0], [1548.0, -607.0, -4009.0], [-2683.0, 5443.0, 10417.0], [3457.0, 2216.0, -5425.0], [1675.0, -3814.0, 5958.0], [338.0, -289.0, 1145.0], [2544.0, 173.0, 1114.0], [-537.0, -2908.0, 401.0], [-60.0, -933.0, -59.0], [-728.0, 186.0, -2780.0], [-407.0, -4067.0, -4176.0], [1366.0, -1925.0, -1296.0], [-933.0, 1498.0, 1051.0], [-2357.0, -839.0, -416.0]],
 "work": [[638.0], [405.0], [-34.0], [192.0], [264.0], [158.0], [1244.0], [218.0], [510.0], [-4.0], [113.0], [110.0], [7.0], [120.0], [-167.0], [25.0], [110.0], [45.0]]}

Sum of the work: 3952 meV. Energy above the relaxed shape: 4131 meV

COC/C(C[Si](C)(C)C)=N\O

{"atoms": ["C", "O", "C", "C", "C", "Si", "C", "C", "C", "N", "O", "H", "H", "H", "H", "H", "H", "H", "H", "H", "H", "H", "H", "H", "H", "H", "H", "H"],
 "positions": [[-3.172, -1.43, 0.069], [-1.876, -1.191, -0.621], [-1.79, 0.236, -0.901], [-0.571, 0.73, -1.378], [0.708, -0.278, -1.211], [1.478, -0.089, 0.398], [0.233, -0.519, 1.975], [2.282, 1.561, 0.732], [2.745, -1.478, 0.456], [-0.312, 1.884, -1.856], [-1.513, 2.679, -1.959], [-3.181, -0.98, 1.073], [-4.061, -1.344, -0.61], [-3.111, -2.526, 0.234], [-2.247, 0.885, -0.057], [-2.513, 0.579, -1.556], [0.353, -1.227, -1.375], [1.394, 0.021, -2.036], [-0.534, 0.29, 1.846], [-0.48, -1.223, 1.766], [0.894, -0.409, 2.81], [1.388, 2.421, 0.564], [2.564, 1.709, 1.658], [3.09, 1.572, -0.083], [3.53, -1.348, -0.248], [3.359, -1.537, 1.495], [2.319, -2.421, 0.632], [-1.189, 3.529, -2.119]],
 "relaxed_positions": [[-3.103, -1.462, 0.027], [-1.87, -1.076, -0.535], [-1.867, 0.295, -0.852], [-0.502, 0.705, -1.331], [0.657, -0.221, -1.197], [1.466, -0.158, 0.511], [0.205, -0.412, 1.866], [2.267, 1.515, 0.707], [2.752, -1.51, 0.576], [-0.287, 1.871, -1.814], [-1.477, 2.639, -1.801], [-3.292, -0.924, 0.962], [-3.93, -1.268, -0.663], [-3.048, -2.527, 0.229], [-2.139, 0.898, 0.024], [-2.606, 0.519, -1.629], [0.34, -1.242, -1.407], [1.42, 0.067, -1.923], [-0.537, 0.387, 1.873], [-0.322, -1.357, 1.741], [0.695, -0.416, 2.841], [1.537, 2.314, 0.566], [2.707, 1.627, 1.699], [3.058, 1.661, -0.029], [3.474, -1.403, -0.234], [3.302, -1.486, 1.518], [2.29, -2.494, 0.484], [-1.188, 3.457, -2.209]],
 "forces": [[1398.0, -2200.0, -982.0], [-1492.0, 1975.0, 548.0], [-3251.0, -428.0, 2986.0], [5061.0, -1240.0, -28.0], [-1481.0, 4507.0, -2114.0], [-224.0, -1544.0, 3794.0], [1088.0, 4024.0, -3479.0], [-3612.0, 899.0, -6407.0], [1659.0, 1474.0, 3801.0], [-534.0, 340.0, -201.0], [-512.0, -2448.0, 768.0], [-333.0, 420.0, -690.0], [830.0, 834.0, 763.0], [-88.0, 559.0, 111.0], [1396.0, -1036.0, -184.0], [-1849.0, -168.0, -2230.0], [-698.0, -2289.0, -320.0], [-273.0, -303.0, 581.0], [1031.0, 501.0, 853.0], [-667.0, -3191.0, 185.0], [-452.0, -472.0, 847.0], [2575.0, -2112.0, -60.0], [1998.0, 494.0, 4534.0], [-955.0, 778.0, 1388.0], [447.0, -613.0, -1006.0], [-1166.0, 998.0, -1890.0], [-806.0, -1563.0, -1100.0], [909.0, 1806.0, -467.0]],
 "work": [[104.0], [133.0], [186.0], [189.0], [151.0], [269.0], [390.0], [87.0], [210.0], [-13.0], [100.0], [69.0], [66.0], [-3.0], [61.0], [172.0], [27.0], [22.0], [34.0], [159.0], [60.0], [305.0], [216.0], [87.0], [-3.0], [37.0], [150.0], [-44.0]]}

Sum of the work: 3221 meV. Energy above the relaxed shape: 3445 meV

COC(=O)c1cc(-c2ccncc2)n[nH]1

{"atoms": ["C", "O", "C", "O", "C", "C", "C", "C", "C", "C", "N", "C", "C", "N", "N", "H", "H", "H", "H", "H", "H", "H", "H", "H"],
 "positions": [[-3.709, 0.119, -3.234], [-2.664, 0.175, -2.221], [-1.556, -0.456, -2.589], [-1.39, -0.939, -3.662], [-0.539, -0.391, -1.519], [-0.499, 0.103, -0.261], [0.773, -0.22, 0.244], [1.363, 0.072, 1.559], [0.664, 0.765, 2.524], [1.27, 1.02, 3.748], [2.54, 0.667, 4.054], [3.193, -0.01, 3.085], [2.688, -0.333, 1.853], [1.506, -0.887, -0.66], [0.665, -0.98, -1.698], [-4.52, 0.65, -2.771], [-3.362, 0.694, -4.1], [-3.956, -0.866, -3.495], [-1.282, 0.62, 0.256], [-0.307, 1.148, 2.365], [0.734, 1.594, 4.485], [4.249, -0.324, 3.329], [3.274, -0.829, 1.121], [0.906, -1.45, -2.538]],
 "relaxed_positions": [[-3.705, 0.154, -3.21], [-2.681, 0.163, -2.206], [-1.551, -0.444, -2.57], [-1.364, -0.968, -3.643], [-0.539, -0.41, -1.51], [-0.503, 0.108, -0.234], [0.785, -0.215, 0.242], [1.382, 0.088, 1.546], [0.674, 0.785, 2.523], [1.284, 1.046, 3.742], [2.527, 0.668, 4.05], [3.197, 0.0, 3.106], [2.681, -0.311, 1.856], [1.484, -0.885, -0.684], [0.664, -0.987, -1.725], [-4.549, 0.667, -2.766], [-3.362, 0.673, -4.101], [-3.966, -0.868, -3.469], [-1.295, 0.636, 0.263], [-0.338, 1.122, 2.347], [0.747, 1.587, 4.51], [4.204, -0.303, 3.366], [3.272, -0.852, 1.132], [0.952, -1.453, -2.568]],
 "forces": [[1004.0, 2081.0, 423.0], [-720.0, -329.0, -137.0], [155.0, 1107.0, 1303.0], [490.0, -961.0, -1245.0], [399.0, -771.0, -623.0], [-419.0, 714.0, 1384.0], [622.0, 16.0, 412.0], [619.0, -369.0, -543.0], [738.0, -96.0, 628.0], [1068.0, -45.0, -68.0], [-799.0, -164.0, -567.0], [1589.0, -168.0, 1089.0], [-1482.0, 641.0, 7.0], [-1038.0, 86.0, -446.0], [139.0, -85.0, -452.0], [-430.0, -18.0, 84.0], [-163.0, -363.0, 83.0], [-221.0, -1278.0, -262.0], [-114.0, 84.0, 6.0], [-926.0, 180.0, -268.0], [-18.0, 15.0, 275.0], [-1295.0, 470.0, -190.0], [331.0, -395.0, -410.0], [470.0, -353.0, -483.0]],
 "work": [[44.0], [7.0], [19.0], [8.0], [5.0], [21.0], [3.0], [6.0], [2.0], [7.0], [6.0], [14.0], [12.0], [17.0], [6.0], [6.0], [4.0], [-1.0], [1.0], [14.0], [3.0], [31.0], [2.0], [19.0]]}

Sum of the work: 258 meV. Energy above the relaxed shape: 259 meV

N#CCc1ccc(Cc2ccccc2)cc1

{"atoms": ["N", "C", "C", "C", "C", "C", "C", "C", "C", "C", "C", "C", "C", "C", "C", "C", "H", "H", "H", "H", "H", "H", "H", "H", "H", "H", "H", "H", "H"],
 "positions": [[1.778, -1.097, -5.52], [1.062, -1.563, -4.74], [0.17, -2.145, -3.739], [-0.178, -1.187, -2.62], [-1.39, -1.328, -1.954], [-1.716, -0.487, -0.896], [-0.838, 0.511, -0.481], [-1.171, 1.413, 0.68], [-0.325, 1.116, 1.897], [-0.482, -0.088, 2.584], [0.29, -0.455, 3.734], [1.261, 0.531, 4.128], [1.427, 1.731, 3.45], [0.636, 2.021, 2.34], [0.377, 0.646, -1.153], [0.704, -0.188, -2.213], [-0.737, -2.478, -4.243], [0.658, -3.036, -3.339], [-2.088, -2.094, -2.266], [-2.669, -0.602, -0.396], [-2.226, 1.297, 0.931], [-1.024, 2.455, 0.389], [-1.22, -0.803, 2.242], [0.165, -1.315, 4.216], [1.873, 0.304, 4.99], [2.169, 2.444, 3.78], [0.765, 2.96, 1.818], [1.074, 1.414, -0.843], [1.643, -0.054, -2.734]],
 "relaxed_positions": [[1.778, -1.097, -5.52], [1.062, -1.563, -4.74], [0.17, -2.145, -3.739], [-0.178, -1.187, -2.62], [-1.39, -1.328, -1.954], [-1.716, -0.487, -0.896], [-0.838, 0.511, -0.481], [-1.171, 1.413, 0.68], [-0.325, 1.116, 1.897], [-0.482, -0.088, 2.584], [0.301, -0.379, 3.692], [1.261, 0.531, 4.128], [1.427, 1.731, 3.45], [0.636, 2.021, 2.34], [0.377, 0.646, -1.153], [0.704, -0.188, -2.213], [-0.737, -2.478, -4.243], [0.658, -3.036, -3.339], [-2.088, -2.094, -2.266], [-2.669, -0.602, -0.396], [-2.226, 1.297, 0.931], [-1.024, 2.455, 0.389], [-1.22, -0.803, 2.242], [0.165, -1.315, 4.216], [1.873, 0.304, 4.99], [2.169, 2.444, 3.78], [0.765, 2.96, 1.818], [1.074, 1.414, -0.843], [1.643, -0.054, -2.734]],
 "forces": [[-36.0, -25.0, 43.0], [49.0, 28.0, -48.0], [-17.0, -21.0, -8.0], [19.0, 14.0, 6.0], [6.0, -20.0, -17.0], [-14.0, 26.0, 15.0], [6.0, -18.0, -5.0], [-7.0, -23.0, 27.0], [147.0, -51.0, 209.0], [430.0, -1124.0, 1308.0], [901.0, 6171.0, -3450.0], [-798.0, -1508.0, 177.0], [-203.0, -252.0, -61.0], [-11.0, -22.0, 11.0], [-10.0, -2.0, -4.0], [5.0, 2.0, -7.0], [6.0, 0.0, 6.0], [-8.0, 12.0, -1.0], [-7.0, 1.0, 4.0], [2.0, -2.0, 0.0], [-12.0, -1.0, 1.0], [8.0, -25.0, 16.0], [-84.0, 56.0, -137.0], [-483.0, -3323.0, 1858.0], [106.0, 124.0, 34.0], [-4.0, -44.0, 34.0], [3.0, 23.0, -14.0], [7.0, 2.0, -1.0], [-2.0, -3.0, 6.0]],
 "work": [[0.0], [0.0], [0.0], [0.0], [0.0], [0.0], [0.0], [0.0], [0.0], [0.0], [312.0], [0.0], [0.0], [0.0], [0.0], [0.0], [0.0], [0.0], [0.0], [0.0], [0.0], [0.0], [0.0], [0.0], [0.0], [0.0], [0.0], [0.0], [0.0]]}

Sum of the work: 312 meV. Energy above the relaxed shape: 299 meV